Conformers, computed (gas phase, atoms numbered as in the SMILES, hydrogens last, from a machine-learned potential, ±0.1 kcal/mol)

CC(=O)OC(=O)/C=C/[C@H](C)O:

| conformer | shape | energy above the lowest (kcal/mol) |
| --- | --- | --- |
| 1 | C1-C2-O4-C5 -38°; C2-O4-C5-O6 -11°; O4-C5-C7-C8 179°; C7-C8-C9-C10 120°; C8-C9-O11-H21 177° | 0.00 |
| 2 | C1-C2-O4-C5 34°; C2-O4-C5-O6 14°; O4-C5-C7-C8 0°; C7-C8-C9-C10 118°; C8-C9-O11-H21 175° | 0.07 |
| 3 | C1-C2-O4-C5 -33°; C2-O4-C5-O6 -12°; O4-C5-C7-C8 0°; C7-C8-C9-C10 122°; C8-C9-O11-H21 179° | 0.11 |
| 4 | C1-C2-O4-C5 -36°; C2-O4-C5-O6 -11°; O4-C5-C7-C8 0°; C7-C8-C9-C10 -118°; C8-C9-O11-H21 -60° | 0.28 |
| 5 | C1-C2-O4-C5 177°; C2-O4-C5-O6 -96°; O4-C5-C7-C8 4°; C7-C8-C9-C10 -119°; C8-C9-O11-H21 -58° | 0.50 |

CC(=O)OC(=O)/C=C\[C@H](O)C(C)C:

| conformer | shape | energy above the lowest (kcal/mol) |
| --- | --- | --- |
| 1 | C1-C2-O4-C5 152°; C2-O4-C5-O6 -28°; O4-C5-C7-C8 -164°; C7-C8-C9-O10 -76°; C8-C9-O10-H20 73°; hydrogen bond O10-H···O6 2.09 Å | 0.00 |
| 2 | C1-C2-O4-C5 -171°; C2-O4-C5-O6 -136°; O4-C5-C7-C8 -167°; C7-C8-C9-O10 -76°; C8-C9-O10-H20 72°; hydrogen bond O10-H···O6 2.06 Å | 0.72 |
| 3 | C1-C2-O4-C5 -46°; C2-O4-C5-O6 -11°; O4-C5-C7-C8 -179°; C7-C8-C9-O10 44°; C8-C9-O10-H20 -64°; hydrogen bond O10-H···O6 1.84 Å | 0.81 |
| 4 | C1-C2-O4-C5 -45°; C2-O4-C5-O6 -13°; O4-C5-C7-C8 -167°; C7-C8-C9-O10 24°; C8-C9-O10-H20 -51°; hydrogen bond O10-H···O6 1.80 Å | 0.86 |
| 5 | C1-C2-O4-C5 41°; C2-O4-C5-O6 10°; O4-C5-C7-C8 174°; C7-C8-C9-O10 -154°; C8-C9-O10-H20 75° | 1.20 |

CC(=O)OC(=O)/C=C/[C@H](O)C1CCC1:

| conformer | shape | energy above the lowest (kcal/mol) |
| --- | --- | --- |
| 1 | C1-C2-O4-C5 -173°; C2-O4-C5-O6 -128°; O4-C5-C7-C8 180°; C7-C8-C9-O10 7°; C8-C9-O10-H21 -173° | 0.00 |
| 2 | C1-C2-O4-C5 -29°; C2-O4-C5-O6 -13°; O4-C5-C7-C8 1°; C7-C8-C9-O10 7°; C8-C9-O10-H21 179° | 0.06 |
| 3 | C1-C2-O4-C5 -39°; C2-O4-C5-O6 -10°; O4-C5-C7-C8 180°; C7-C8-C9-O10 -127°; C8-C9-O10-H21 61° | 0.30 |
| 4 | C1-C2-O4-C5 -39°; C2-O4-C5-O6 -9°; O4-C5-C7-C8 179°; C7-C8-C9-O10 -123°; C8-C9-O10-H21 59° | 0.38 |
| 5 | C1-C2-O4-C5 36°; C2-O4-C5-O6 14°; O4-C5-C7-C8 3°; C7-C8-C9-O10 1°; C8-C9-O10-H21 -67° | 0.46 |

CC(=O)OC(=O)/C=C\[C@H](O)C1CCC1:

| conformer | shape | energy above the lowest (kcal/mol) |
| --- | --- | --- |
| 1 | C1-C2-O4-C5 151°; C2-O4-C5-O6 -28°; O4-C5-C7-C8 -166°; C7-C8-C9-O10 -74°; C8-C9-O10-H21 73°; hydrogen bond O10-H···O6 2.05 Å | 0.00 |
| 2 | C1-C2-O4-C5 43°; C2-O4-C5-O6 10°; O4-C5-C7-C8 -166°; C7-C8-C9-O10 -70°; C8-C9-O10-H21 73°; hydrogen bond O10-H···O6 2.02 Å | 0.14 |
| 3 | C1-C2-O4-C5 152°; C2-O4-C5-O6 -29°; O4-C5-C7-C8 -166°; C7-C8-C9-O10 -72°; C8-C9-O10-H21 73°; hydrogen bond O10-H···O6 2.04 Å | 0.37 |
| 4 | C1-C2-O4-C5 -176°; C2-O4-C5-O6 -121°; O4-C5-C7-C8 179°; C7-C8-C9-O10 -144°; C8-C9-O10-H21 76° | 1.43 |
| 5 | C1-C2-O4-C5 -75°; C2-O4-C5-O6 -4°; O4-C5-C7-C8 -170°; C7-C8-C9-O10 31°; C8-C9-O10-H21 -59°; hydrogen bond O10-H···O6 1.82 Å | 1.55 |

CC(=O)OC(=O)/C=C/[C@H](O)CN:

| conformer | shape | energy above the lowest (kcal/mol) |
| --- | --- | --- |
| 1 | C1-C2-O4-C5 -38°; C2-O4-C5-O6 -12°; O4-C5-C7-C8 -179°; C7-C8-C9-O10 4°; C8-C9-O10-H19 -161°; hydrogen bond O10-H···N12 2.16 Å | 0.00 |
| 2 | C1-C2-O4-C5 39°; C2-O4-C5-O6 15°; O4-C5-C7-C8 4°; C7-C8-C9-O10 -135°; C8-C9-O10-H19 -156°; hydrogen bond O10-H···N12 2.12 Å | 0.99 |
| 3 | C1-C2-O4-C5 -40°; C2-O4-C5-O6 -12°; O4-C5-C7-C8 -179°; C7-C8-C9-O10 -126°; C8-C9-O10-H19 -85°; hydrogen bond O10-H···N12 2.17 Å | 1.63 |
| 4 | C1-C2-O4-C5 175°; C2-O4-C5-O6 129°; O4-C5-C7-C8 -175°; C7-C8-C9-O10 -130°; C8-C9-O10-H19 -85°; hydrogen bond O10-H···N12 2.18 Å | 1.95 |
| 5 | C1-C2-O4-C5 -39°; C2-O4-C5-O6 -10°; O4-C5-C7-C8 -180°; C7-C8-C9-O10 10°; C8-C9-O10-H19 67° | 2.33 |

CC(=O)OC(=O)/C=C/[C@H](O)[SiH3]:

| conformer | shape | energy above the lowest (kcal/mol) |
| --- | --- | --- |
| 1 | C1-C2-O4-C5 -33°; C2-O4-C5-O6 -13°; O4-C5-C7-C8 0°; C7-C8-C9-O10 12°; C8-C9-O10-H18 61° | 0.00 |
| 2 | C1-C2-O4-C5 40°; C2-O4-C5-O6 11°; O4-C5-C7-C8 -179°; C7-C8-C9-O10 9°; C8-C9-O10-H18 -180° | 0.52 |
| 3 | C1-C2-O4-C5 -40°; C2-O4-C5-O6 -11°; O4-C5-C7-C8 179°; C7-C8-C9-O10 9°; C8-C9-O10-H18 178° | 0.56 |
| 4 | C1-C2-O4-C5 33°; C2-O4-C5-O6 14°; O4-C5-C7-C8 0°; C7-C8-C9-O10 8°; C8-C9-O10-H18 178° | 0.66 |
| 5 | C1-C2-O4-C5 -173°; C2-O4-C5-O6 -133°; O4-C5-C7-C8 175°; C7-C8-C9-O10 6°; C8-C9-O10-H18 -68° | 0.86 |